Conformers of ClC/C=C/OCc1ccncc1, calculated (gas phase, atoms numbered as in the SMILES, hydrogens last, ±0.004 eV)

conformer	shape	relative energy (eV)
1	Cl1-C2-C3-C4 -114°; C3-C4-O5-C6 -3°; C4-O5-C6-C7 74°; O5-C6-C7-C8 -152°	0.000
2	Cl1-C2-C3-C4 -112°; C3-C4-O5-C6 -1°; C4-O5-C6-C7 180°; O5-C6-C7-C8 -177°	0.005
3	Cl1-C2-C3-C4 -112°; C3-C4-O5-C6 3°; C4-O5-C6-C7 -75°; O5-C6-C7-C8 158°	0.008
4	Cl1-C2-C3-C4 -113°; C3-C4-O5-C6 -173°; C4-O5-C6-C7 72°; O5-C6-C7-C8 16°	0.067
5	Cl1-C2-C3-C4 -1°; C3-C4-O5-C6 4°; C4-O5-C6-C7 -74°; O5-C6-C7-C8 153°	0.072